# Calculated conformers (isolated molecules, atoms numbered as in the SMILES, hydrogens last, from a machine-learned potential, ±0.1 kcal/mol)

## CC#C[C@@H]1N[C@H]1[N+](=O)[O-]

{"conformer": "1", "shape": "N5-C6-N7-O8 -161°", "relative_energy_kcal_per_mol": 0.00}
{"conformer": "2", "shape": "N5-C6-N7-O8 38°", "relative_energy_kcal_per_mol": 1.33}

## CC#C[C@@H]1N[C@@H]1c1ccc(C#N)cc1

{"conformer": "1", "shape": "N5-C6-C7-C8 -9°", "relative_energy_kcal_per_mol": 0.00}
{"conformer": "2", "shape": "N5-C6-C7-C8 33°", "relative_energy_kcal_per_mol": 1.51}

## CC#C[C@@H]1N[C@H]1c1ccc(C#N)cc1

{"conformer": "1", "shape": "N5-C6-C7-C8 12°", "relative_energy_kcal_per_mol": 0.00}
{"conformer": "2", "shape": "N5-C6-C7-C8 124°", "relative_energy_kcal_per_mol": 4.08}

## CC#C[C@@H]1N[C@@H]1c1ccc(F)cc1

{"conformer": "1", "shape": "N5-C6-C7-C8 -10°", "relative_energy_kcal_per_mol": 0.00}
{"conformer": "2", "shape": "N5-C6-C7-C8 -140°", "relative_energy_kcal_per_mol": 0.93}